## Enthalpies of isomers, calculated (isolated molecules, 298.15 K)

### C5H5BrS2 (±0.016 eV)

isomer: ΔH relative to the lowest isomer listed (eV)
Cc1cc(S)c(Br)s1: 0.000
CSc1cscc1Br: 0.117
CSc1ccc(Br)s1: 0.200

### C10H9N3 (±0.02 eV)

c1cnc2cc3c(nc2c1)NCC3: 0.000
Nc1ccc(-c2ncccn2)cc1: 0.130
Nc1ccc(-c2ccncn2)cc1: 0.177
c1cnc2nc3c(cc2c1)NCC3: 0.268
N#Cc1c[nH]c2cc(CN)ccc12: 0.352
C(=N\c1cnc[nH]1)/c1ccccc1: 0.735
c1cc(Cc2cnccn2)ccn1: 0.810
C(=C\c1nc[nH]n1)/c1ccccc1: 0.855
c1cc2nnc3c(c2cn1)CCC3: 1.267
c1cc2c3c(ccc2nn1)CCN3: 1.292
c1ccc(Cc2cncnn2)cc1: 1.564
N#Cc1ccc([C@H]2CCN=N2)cc1: 1.691

### C8H7BrN2O3 (±0.03 eV)

O=C(CBr)Nc1cccc([N+](=O)[O-])c1: 0.000
O=C(NC[N+](=O)[O-])c1cccc(Br)c1: 0.017
O=C(NCBr)c1cccc([N+](=O)[O-])c1: 0.025
O=C(C[N+](=O)[O-])Nc1cccc(Br)c1: 0.120
O=C(N[C@H](Br)[N+](=O)[O-])c1ccccc1: 0.189
O=[N+]([O-])c1ccc(/C(CBr)=N/O)cc1: 1.923
O=[N+]([O-])c1ccc(C/C(Br)=N/O)cc1: 1.938
O=N[C@H](Br)Cc1ccc([N+](=O)[O-])cc1: 2.705
O=N[C@H](CBr)c1ccc([N+](=O)[O-])cc1: 2.734

### C15H16O2 (±0.012 eV)

C=CO[C@H](/C=C\C#CC)c1ccc(OC)cc1: 0.000
C=CO[C@H](/C=C/C#CC)c1ccc(OC)cc1: 0.048

### C13H15N3 (±0.03 eV)

c1nc(Cc2ccc3c(c2)CCCC3)n[nH]1: 0.000
Cc1ccc(-c2ccnc(N(C)C)n2)cc1: 0.006
CC(C)(C)c1nccc(-c2ccncc2)n1: 0.025
c1cc(CCCc2ncn[nH]2)c2c(c1)CC2: 1.162
CN[C@](C)(c1ccccc1)c1ccnnc1: 1.628

### C13H19BFNO2 (±0.012 eV)

CC(C)[C@]1(B(O)O)Nc2ccccc2CC[C@H]1F: 0.000
CC(C)[C@]1(B(O)O)Nc2ccccc2CC[C@@H]1F: 0.237